## Conformers, computed (isolated molecules, atoms numbered as in the SMILES, hydrogens last, ±0.4 kJ/mol)

### O=C(O)C[C@@H]1CCO1

conformer	shape	ΔE (kJ/mol)
1	O1-C2-O3-H9 174°; O1-C2-C4-C5 -133°; C2-C4-C5-C6 47°; hydrogen bond O3-H···O8 1.81 Å	0.0
2	O1-C2-O3-H9 0°; O1-C2-C4-C5 2°; C2-C4-C5-C6 -71°	0.6
3	O1-C2-O3-H9 0°; O1-C2-C4-C5 -30°; C2-C4-C5-C6 53°	3.1
4	O1-C2-O3-H9 0°; O1-C2-C4-C5 33°; C2-C4-C5-C6 174°	4.0
5	O1-C2-O3-H9 1°; O1-C2-C4-C5 -134°; C2-C4-C5-C6 166°	5.3

### OB(O)[C@@H]1CCO1

conformer	shape	ΔE (kJ/mol)
1	H8-O1-B2-O3 180°; O1-B2-O3-H9 0°; O1-B2-C4-C5 100°; hydrogen bond O1-H···O7 2.16 Å	0.0
2	H8-O1-B2-O3 -1°; O1-B2-O3-H9 178°; O1-B2-C4-C5 80°	23.7
3	H8-O1-B2-O3 3°; O1-B2-O3-H9 -4°; O1-B2-C4-C5 -164°	33.3

### OC[C@@H]1CCO1

conformer	shape	ΔE (kJ/mol)
1	H7-O1-C2-C3 53°; O1-C2-C3-C4 50°	0.0
2	H7-O1-C2-C3 -52°; O1-C2-C3-C4 162°	4.3
3	H7-O1-C2-C3 159°; O1-C2-C3-C4 38°	11.8
4	H7-O1-C2-C3 -70°; O1-C2-C3-C4 -74°	13.2
5	H7-O1-C2-C3 -177°; O1-C2-C3-C4 -76°	13.2

### S[C@@H]1CCO1

conformer	shape	ΔE (kJ/mol)
1	H6-S1-C2-C3 45°	0.0
2	H6-S1-C2-C3 -176°	1.5
3	H6-S1-C2-C3 -98°	8.9

### c1coc([C@@H]2CCO2)c1

conformer	shape	ΔE (kJ/mol)
1	O3-C4-C5-C6 40°	0.0
2	O3-C4-C5-C6 41°	0.3
3	O3-C4-C5-C6 -84°	3.2
4	O3-C4-C5-C6 -80°	3.4

### Br/C=C/[C@@H]1C[C@H]1Br

conformer	shape	ΔE (kJ/mol)
1	C2-C3-C4-C5 -22°	0.0
2	C2-C3-C4-C5 98°	2.1